Heats of reaction (computed, gas phase, 298.15 K, ±3 kJ/mol):

reaction: type | ΔH (kJ/mol) | ΔG (kJ/mol)
C#CCC(O)CC(=O)CCC(C)=O + methylamine, CN → C#CCC(O)CC(=O)CCC(C)=NC + water, O: imine formation with methylamine | 3.5 | 7.8
C#CCC(O)CC(=O)CCC(C)=O → C#CC=CCC(=O)CCC(C)=O + water, O: loss of water | 47.0 | -2.5